**Conformers (computed, gas phase, atoms numbered as in the SMILES, hydrogens last, machine-learned potential, ±0.1 kcal/mol)**

N#C[C@H]1C[C@@H](/C=C\N=C\c2cnc3c(c2)[C@@H]2NCC[C@H]2OC3)C1

{"conformer": "1", "shape": "C4-C5-C6-C7 56°; C6-C7-N8-C9 -166°; N8-C9-C10-C11 -161°; hydrogen bond N17-H···N1 2.21 Å", "energy_above_the_lowest_kcal_per_mol": 0.00}
{"conformer": "2", "shape": "C4-C5-C6-C7 -129°; C6-C7-N8-C9 -180°; N8-C9-C10-C11 -179°", "energy_above_the_lowest_kcal_per_mol": 1.56}
{"conformer": "3", "shape": "C4-C5-C6-C7 -128°; C6-C7-N8-C9 -180°; N8-C9-C10-C11 1°", "energy_above_the_lowest_kcal_per_mol": 2.10}
{"conformer": "4", "shape": "C4-C5-C6-C7 51°; C6-C7-N8-C9 169°; N8-C9-C10-C11 163°", "energy_above_the_lowest_kcal_per_mol": 2.57}
{"conformer": "5", "shape": "C4-C5-C6-C7 -36°; C6-C7-N8-C9 -178°; N8-C9-C10-C11 -180°", "energy_above_the_lowest_kcal_per_mol": 2.71}

N#C[C@H]1C[C@H](/C=C/N=C\c2cnc3c(c2)[C@@H]2NCC[C@@H]2OC3)C1

{"conformer": "1", "shape": "C4-C5-C6-C7 12°; C6-C7-N8-C9 67°; N8-C9-C10-C11 -150°", "energy_above_the_lowest_kcal_per_mol": 0.00}
{"conformer": "2", "shape": "C4-C5-C6-C7 131°; C6-C7-N8-C9 165°; N8-C9-C10-C11 145°", "energy_above_the_lowest_kcal_per_mol": 1.02}
{"conformer": "3", "shape": "C4-C5-C6-C7 131°; C6-C7-N8-C9 -168°; N8-C9-C10-C11 42°", "energy_above_the_lowest_kcal_per_mol": 1.02}
{"conformer": "4", "shape": "C4-C5-C6-C7 11°; C6-C7-N8-C9 -167°; N8-C9-C10-C11 44°", "energy_above_the_lowest_kcal_per_mol": 1.11}
{"conformer": "5", "shape": "C4-C5-C6-C7 -116°; C6-C7-N8-C9 -71°; N8-C9-C10-C11 152°", "energy_above_the_lowest_kcal_per_mol": 2.76}

N#C[C@H]1C[C@H](/C=C/N=C\c2cnc3c(c2)[C@@H]2NCC[C@H]2OC3)C1

{"conformer": "1", "shape": "C4-C5-C6-C7 117°; C6-C7-N8-C9 149°; N8-C9-C10-C11 156°", "energy_above_the_lowest_kcal_per_mol": 0.00}
{"conformer": "2", "shape": "C4-C5-C6-C7 123°; C6-C7-N8-C9 161°; N8-C9-C10-C11 -38°", "energy_above_the_lowest_kcal_per_mol": 0.20}
{"conformer": "3", "shape": "C4-C5-C6-C7 131°; C6-C7-N8-C9 -161°; N8-C9-C10-C11 37°", "energy_above_the_lowest_kcal_per_mol": 0.24}
{"conformer": "4", "shape": "C4-C5-C6-C7 127°; C6-C7-N8-C9 160°; N8-C9-C10-C11 151°", "energy_above_the_lowest_kcal_per_mol": 0.50}
{"conformer": "5", "shape": "C4-C5-C6-C7 -50°; C6-C7-N8-C9 -157°; N8-C9-C10-C11 -147°", "energy_above_the_lowest_kcal_per_mol": 1.38}

N#C[C@@H]1C[C@@H](CCO)[C@@H](/C=N/O)[C@@H]([C@H](CO)CCO)[C@@H](CO)C1

{"conformer": "1", "shape": "C4-C5-C6-C7 -176°; C5-C6-C7-O8 -74°; C6-C7-O8-H32 -28°; C5-C9-C10-N11 -104°; C10-N11-O12-H35 173°; hydrogen bond O8-H···N11 2.30 Å; hydrogen bond O16-H···O22 2.00 Å", "energy_above_the_lowest_kcal_per_mol": 0.00}
{"conformer": "2", "shape": "C4-C5-C6-C7 -81°; C5-C6-C7-O8 -66°; C6-C7-O8-H32 -69°; C5-C9-C10-N11 -131°; C10-N11-O12-H35 -176°; hydrogen bond O16-H···O19 1.91 Å", "energy_above_the_lowest_kcal_per_mol": 1.56}
{"conformer": "3", "shape": "C4-C5-C6-C7 -73°; C5-C6-C7-O8 -180°; C6-C7-O8-H32 59°; C5-C9-C10-N11 -102°; C10-N11-O12-H35 179°", "energy_above_the_lowest_kcal_per_mol": 1.93}
{"conformer": "4", "shape": "C4-C5-C6-C7 -54°; C5-C6-C7-O8 -175°; C6-C7-O8-H32 61°; C5-C9-C10-N11 -99°; C10-N11-O12-H35 179°", "energy_above_the_lowest_kcal_per_mol": 3.62}
{"conformer": "5", "shape": "C4-C5-C6-C7 -114°; C5-C6-C7-O8 -70°; C6-C7-O8-H32 55°; C5-C9-C10-N11 6°; C10-N11-O12-H35 175°; hydrogen bond O8-H···N11 1.96 Å; hydrogen bond O19-H···O16 1.94 Å", "energy_above_the_lowest_kcal_per_mol": 4.36}